**Geometry of COc1ccc([C@@H](CNC(C)=O)C(=O)O)cc1, C12H15NO4, calculated (isolated molecules, Å, at the energy minimum)**

Rotational constants (GHz): 0.968, 0.216, 0.195

32
C12H15NO4
C 2.1372 -1.8939 4.7594
O 2.5666 -0.8712 3.8819
C 1.8610 -0.7106 2.7321
C 0.7507 -1.4693 2.3760
C 0.1093 -1.2183 1.1629
C 0.5557 -0.2264 0.3019
C -0.1773 0.0634 -0.9880
C -1.0026 1.3458 -0.8777
N -1.7446 1.6325 -2.0846
C -2.8930 0.9627 -2.3665
C -3.5385 1.2922 -3.6890
O -3.3846 0.1652 -1.5842
C 0.8061 0.1810 -2.1273
O 1.1655 1.2163 -2.6338
O 1.2705 -1.0157 -2.5232
C 1.6697 0.5314 0.6784
C 2.3178 0.2943 1.8766
H 1.1219 -1.7093 5.1143
H 2.1805 -2.8715 4.2764
H 2.8232 -1.8744 5.5990
H 0.3778 -2.2512 3.0189
H -0.7550 -1.8101 0.8909
H -0.8489 -0.7667 -1.2089
H -1.7095 1.2291 -0.0598
H -0.3485 2.1884 -0.6646
H -1.2854 2.1516 -2.8106
H -4.4483 1.8579 -3.4972
H -2.8932 1.8734 -4.3443
H -3.8189 0.3643 -4.1793
H 1.9143 -0.8429 -3.2220
H 2.0380 1.3105 0.0221
H 3.1827 0.8715 2.1703